Conformers (computed, gas phase, atoms numbered as in the SMILES, hydrogens last, ±0.4 kJ/mol)

**ON[C@H]1C[C@H](N[C@@]23CCS[C@@H]2C3)SS1**

conformer	shape	ΔE (kJ/mol)
1	H15-O1-N2-C3 -126°; O1-N2-C3-C4 -180°; C4-C5-N6-C7 172°; C5-N6-C7-C8 81°	0.0
2	H15-O1-N2-C3 -128°; O1-N2-C3-C4 80°; C4-C5-N6-C7 168°; C5-N6-C7-C8 -75°	15.6
3	H15-O1-N2-C3 128°; O1-N2-C3-C4 -59°; C4-C5-N6-C7 175°; C5-N6-C7-C8 80°	22.0
4	H15-O1-N2-C3 125°; O1-N2-C3-C4 53°; C4-C5-N6-C7 75°; C5-N6-C7-C8 59°	23.7

**ON[C@H]1C[C@@H](N[C@]23CCS[C@H]2C3)SS1**

conformer	shape	ΔE (kJ/mol)
1	H15-O1-N2-C3 -126°; O1-N2-C3-C4 -179°; C4-C5-N6-C7 -171°; C5-N6-C7-C8 -76°	0.0
2	H15-O1-N2-C3 -121°; O1-N2-C3-C4 -179°; C4-C5-N6-C7 173°; C5-N6-C7-C8 49°	8.7
3	H15-O1-N2-C3 -127°; O1-N2-C3-C4 81°; C4-C5-N6-C7 -99°; C5-N6-C7-C8 59°	21.4
4	H15-O1-N2-C3 67°; O1-N2-C3-C4 -84°; C4-C5-N6-C7 -72°; C5-N6-C7-C8 -62°; hydrogen bond O1-H···N6 1.81 Å	23.9

**ON[C@H]1C[C@H](Sc2nn[nH]n2)[C@@H]2CC[C@@H](C(F)(F)F)[C@H]2[C@@H]1C(F)F**

conformer	shape	ΔE (kJ/mol)
1	H25-O1-N2-C3 -118°; O1-N2-C3-C4 -60°; C4-C5-S6-C7 150°; C5-S6-C7-N8 -7°; C14-C15-C16-F17 -176°; N2 on C3 equatorial; S6 on C5 axial; C13 on C12 equatorial; C15 on C20 equatorial; C22 on C21 equatorial	0.0
2	H25-O1-N2-C3 126°; O1-N2-C3-C4 -74°; C4-C5-S6-C7 75°; C5-S6-C7-N8 -174°; C14-C15-C16-F17 -175°; N2 on C3 equatorial; S6 on C5 axial; C13 on C12 equatorial; C15 on C20 equatorial; C22 on C21 equatorial	0.2
3	H25-O1-N2-C3 -119°; O1-N2-C3-C4 -60°; C4-C5-S6-C7 71°; C5-S6-C7-N8 13°; C14-C15-C16-F17 63°; N2 on C3 equatorial; S6 on C5 axial; C13 on C12 equatorial; C15 on C20 equatorial; C22 on C21 equatorial	3.3
4	H25-O1-N2-C3 -126°; O1-N2-C3-C4 73°; C4-C5-S6-C7 152°; C5-S6-C7-N8 -10°; C14-C15-C16-F17 -176°; N2 on C3 equatorial; S6 on C5 axial; C13 on C12 equatorial; C15 on C20 equatorial; C22 on C21 equatorial	5.1
5	H25-O1-N2-C3 126°; O1-N2-C3-C4 166°; C4-C5-S6-C7 157°; C5-S6-C7-N8 -16°; C14-C15-C16-F17 67°	8.5

**ON[C@H]1C[C@H](Sc2nn[nH]n2)[C@@H]2CC[C@@H](C(F)(F)F)[C@@H]2[C@H]1C(F)F**

conformer	shape	ΔE (kJ/mol)
1	H25-O1-N2-C3 124°; O1-N2-C3-C4 -82°; C4-C5-S6-C7 76°; C5-S6-C7-N8 -172°; C14-C15-C16-F17 -58°; N2 on C3 axial; S6 on C5 equatorial; C13 on C12 axial; C15 on C20 equatorial; C22 on C21 equatorial	0.0
2	H25-O1-N2-C3 -69°; O1-N2-C3-C4 55°; C4-C5-S6-C7 74°; C5-S6-C7-N8 2°; C14-C15-C16-F17 62°; N2 on C3 axial; S6 on C5 equatorial; C13 on C12 axial; C15 on C20 equatorial; C22 on C21 equatorial; hydrogen bond O1-H···N8 2.20 Å	0.3
3	H25-O1-N2-C3 -50°; O1-N2-C3-C4 163°; C4-C5-S6-C7 76°; C5-S6-C7-N8 0°; C14-C15-C16-F17 -58°; N2 on C3 axial; S6 on C5 equatorial; C13 on C12 axial; C15 on C20 equatorial; C22 on C21 equatorial	0.5
4	H25-O1-N2-C3 107°; O1-N2-C3-C4 146°; C4-C5-S6-C7 169°; C5-S6-C7-N8 -15°; C14-C15-C16-F17 -176°; N2 on C3 axial; S6 on C5 equatorial; C13 on C12 axial; C15 on C20 equatorial; C22 on C21 equatorial	3.8
5	H25-O1-N2-C3 106°; O1-N2-C3-C4 146°; C4-C5-S6-C7 163°; C5-S6-C7-N8 176°; C14-C15-C16-F17 -176°; N2 on C3 axial; S6 on C5 equatorial; C13 on C12 axial; C15 on C20 equatorial; C22 on C21 equatorial	4.7

**ON[C@H]1C[C@@H](Sc2nn[nH]n2)[C@H]2CC[C@H](C(F)(F)F)[C@H]2[C@H]1C(F)F**

conformer	shape	ΔE (kJ/mol)
1	H25-O1-N2-C3 134°; O1-N2-C3-C4 164°; C4-C5-S6-C7 -166°; C5-S6-C7-N8 16°; C14-C15-C16-F17 -179°; N2 on C3 equatorial; S6 on C5 equatorial; C13 on C12 axial; C15 on C20 equatorial; C22 on C21 axial	0.0
2	H25-O1-N2-C3 -129°; O1-N2-C3-C4 76°; C4-C5-S6-C7 -164°; C5-S6-C7-N8 12°; C14-C15-C16-F17 59°; N2 on C3 equatorial; S6 on C5 equatorial; C13 on C12 axial; C15 on C20 equatorial; C22 on C21 axial	1.7
3	H25-O1-N2-C3 131°; O1-N2-C3-C4 160°; C4-C5-S6-C7 -82°; C5-S6-C7-N8 3°; C14-C15-C16-F17 50°; N2 on C3 axial; S6 on C5 axial; C13 on C12 equatorial; C15 on C20 axial; C22 on C21 equatorial	1.8
4	H25-O1-N2-C3 -124°; O1-N2-C3-C4 -171°; C4-C5-S6-C7 -166°; C5-S6-C7-N8 17°; C14-C15-C16-F17 63°; N2 on C3 equatorial; S6 on C5 equatorial; C13 on C12 axial; C15 on C20 equatorial; C22 on C21 axial	3.6
5	H25-O1-N2-C3 123°; O1-N2-C3-C4 66°; C4-C5-S6-C7 -76°; C5-S6-C7-N8 -10°; C14-C15-C16-F17 63°; N2 on C3 equatorial; S6 on C5 equatorial; C13 on C12 axial; C15 on C20 equatorial; C22 on C21 axial	7.1

**ON[C@H]1C[C@@H](Sc2nn[nH]n2)[C@H]2CC[C@@H](C(F)(F)F)[C@H]2[C@H]1C(F)F**

conformer	shape	ΔE (kJ/mol)
1	H25-O1-N2-C3 114°; O1-N2-C3-C4 168°; C4-C5-S6-C7 -164°; C5-S6-C7-N8 8°; C14-C15-C16-F17 -180°; N2 on C3 equatorial; S6 on C5 equatorial; C13 on C12 axial; C15 on C20 equatorial; C22 on C21 axial	0.0
2	H25-O1-N2-C3 125°; O1-N2-C3-C4 57°; C4-C5-S6-C7 -166°; C5-S6-C7-N8 10°; C14-C15-C16-F17 -180°; N2 on C3 equatorial; S6 on C5 equatorial; C13 on C12 axial; C15 on C20 equatorial; C22 on C21 axial	3.1
3	H25-O1-N2-C3 -109°; O1-N2-C3-C4 -42°; C4-C5-S6-C7 -73°; C5-S6-C7-N8 -13°; C14-C15-C16-F17 -63°; N2 on C3 equatorial; S6 on C5 equatorial; C13 on C12 axial; C15 on C20 equatorial; C22 on C21 axial	10.0
4	H25-O1-N2-C3 130°; O1-N2-C3-C4 161°; C4-C5-S6-C7 -76°; C5-S6-C7-N8 -3°; C14-C15-C16-F17 -63°	11.2
5	H25-O1-N2-C3 -108°; O1-N2-C3-C4 -41°; C4-C5-S6-C7 -161°; C5-S6-C7-N8 -179°; C14-C15-C16-F17 179°; N2 on C3 equatorial; S6 on C5 equatorial; C13 on C12 axial; C15 on C20 equatorial; C22 on C21 axial	12.3